# Enthalpies of isomers of C15H25F3N2OS (computed, gas phase, 298.15 K, ±1.3 kJ/mol)

| isomer | relative enthalpy (kJ/mol) |
| --- | --- |
| CCO[C@@H]1CCS[C@@H]2[C@@H]3[C@@H](CC[C@@H]3C)[C@H](NN)[C@]21C(F)(F)F | 0.0 |
| CCO[C@@H]1CCS[C@@H]2[C@@H]3[C@H](CC[C@H]3C)[C@@H](NN)[C@@]21C(F)(F)F | 11.1 |
| CCO[C@@H]1CCS[C@H]2[C@@H]3[C@H](CC[C@@H]3C)[C@@H](NN)[C@@]12C(F)(F)F | 32.5 |
| CCO[C@@H]1CCS[C@@H]2[C@@H]3[C@H](CC[C@H]3C)[C@H](NN)[C@]21C(F)(F)F | 60.1 |